Geometry and vibrations, computed (gas phase, Å, at the energy minimum)

**C#CN1C[C@@H]([C@@](O)(CO)c2nnon2)C[C@@H]1Br, C9H11BrN4O3**

Vibrational wavenumbers, cm⁻¹: 26, 43, 47, 65, 82, 118, 139, 146, 179, 184, 228, 289, 308, 329, 343, 365, 401, 445, 458, 494, 517, 535, 564, 581, 591, 597, 663, 668, 674, 678, 740, 784, 879, 891, 933, 955, 964, 978, 1008, 1033, 1047, 1083, 1094, 1112, 1133, 1140, 1175, 1190, 1222, 1238, 1261, 1267, 1300, 1320, 1326, 1346, 1373, 1392, 1401, 1415, 1433, 1468, 1494, 1498, 1529, 1578, 2202, 3048, 3058, 3074, 3105, 3136, 3146, 3148, 3169, 3472, 3741, 3809
Zero-point energy: 5.695 eV
Entropy at 298.15 K (vibrations below 60 cm^-1 counted as 60): 543.5 J/(mol K)
Rotational constants (GHz): 0.633, 0.219, 0.179

28
C9H11BrN4O3
C -1.697 -0.477 1.520
N -0.450 2.030 -2.541
N 0.002 -0.012 -3.256
C 0.135 -1.787 4.194
H 0.317 -1.657 -1.120
O 2.226 -1.232 -1.822
H 1.464 0.333 1.574
H 2.620 0.796 -1.294
H -0.301 1.965 0.115
H -2.364 0.844 -0.071
N -0.362 -0.648 1.962
H 1.845 -1.295 -2.703
Br -2.743 0.756 2.718
C 0.105 0.796 -2.247
H 0.346 -2.267 5.116
O -0.626 0.704 -4.220
C -1.545 0.169 0.152
N -0.887 1.978 -3.713
C -0.175 0.888 0.207
H 0.210 1.354 2.298
H 1.551 -1.253 0.079
C 0.399 0.548 1.586
O 1.929 1.261 -0.806
C 1.166 -1.009 -0.907
C -0.114 -1.238 3.151
C 0.764 0.470 -0.929
H -2.266 -1.397 1.562
H -1.548 -0.620 -0.603

**C#CN1C[C@@H]([C@@](O)(CO)c2nnon2)C[C@H]1Br, C9H11BrN4O3**

Vibrational wavenumbers, cm⁻¹: 31, 44, 60, 62, 82, 97, 122, 156, 179, 197, 244, 249, 284, 308, 315, 331, 349, 376, 432, 449, 477, 513, 540, 562, 583, 622, 664, 674, 680, 719, 728, 783, 882, 901, 932, 941, 949, 1003, 1036, 1044, 1052, 1070, 1103, 1118, 1147, 1151, 1189, 1190, 1230, 1238, 1246, 1265, 1306, 1313, 1331, 1342, 1353, 1378, 1403, 1422, 1439, 1457, 1488, 1506, 1522, 1592, 2204, 3003, 3025, 3072, 3084, 3119, 3128, 3152, 3177, 3470, 3761, 3809
Zero-point energy: 5.669 eV
Entropy at 298.15 K (vibrations below 60 cm^-1 counted as 60): 550.9 J/(mol K)
Rotational constants (GHz): 0.590, 0.249, 0.214

28
C9H11BrN4O3
H -3.433 -1.484 0.492
O -2.686 2.568 -1.436
H -2.068 0.186 2.284
C -2.082 -0.618 1.550
C 2.122 -1.254 -0.047
H -0.828 -1.210 -1.321
H -1.603 -1.502 1.981
N -1.887 2.241 0.520
N -2.393 3.131 -0.205
Br 1.578 -2.230 -1.744
C 4.185 0.929 -1.834
C -1.277 -0.206 0.318
H 0.361 -2.181 0.818
O -3.427 -0.862 1.226
C -1.845 1.076 -0.224
H 1.099 1.827 -0.181
O -1.470 -1.253 -0.603
C 1.006 0.762 -0.374
C 0.975 -1.296 0.949
C 3.303 0.534 -1.115
H 4.966 1.270 -2.466
N 2.318 0.122 -0.288
H 0.586 0.623 -1.377
H 3.034 -1.767 0.228
C 0.195 0.019 0.701
N -2.322 1.258 -1.416
H 1.395 -1.305 1.954
H 0.198 0.622 1.609

**C#CN1C[C@@H]([C@](O)(CO)c2nnon2)C[C@@H]1Br, C9H11BrN4O3**

Vibrational wavenumbers, cm⁻¹: 25, 43, 52, 68, 76, 94, 116, 131, 158, 188, 205, 250, 274, 296, 313, 343, 364, 380, 436, 441, 474, 510, 529, 562, 586, 612, 647, 665, 681, 704, 753, 793, 882, 898, 930, 940, 959, 998, 1035, 1043, 1050, 1084, 1100, 1124, 1139, 1160, 1183, 1209, 1228, 1238, 1250, 1276, 1314, 1325, 1337, 1351, 1375, 1381, 1395, 1420, 1432, 1468, 1481, 1505, 1522, 1601, 2202, 3034, 3050, 3052, 3078, 3112, 3121, 3142, 3170, 3471, 3804, 3817
Zero-point energy: 5.669 eV
Entropy at 298.15 K (vibrations below 60 cm^-1 counted as 60): 556.5 J/(mol K)
Rotational constants (GHz): 0.607, 0.224, 0.185

28
C9H11BrN4O3
N 1.695 3.810 -0.466
C -0.313 0.221 0.213
H -0.752 0.981 0.862
H -0.213 -0.051 -1.938
N 2.314 1.862 -1.348
H -1.068 1.435 -1.463
C 1.605 1.698 -0.278
C -0.800 -1.172 0.654
Br -3.609 0.666 -0.296
C -0.882 0.398 -1.201
H -4.017 -4.315 0.185
H 1.371 -0.695 2.131
C 1.702 0.266 1.728
C -2.146 -0.430 -1.158
N 1.220 2.908 0.264
H -1.275 -1.143 1.635
H 1.263 1.067 2.320
O 2.397 3.206 -1.504
H 0.003 -1.907 0.662
C -2.621 -2.565 -0.167
H 2.198 -0.320 -1.269
C 1.212 0.367 0.283
H 3.478 -0.276 1.244
O 3.098 0.406 1.804
N -1.773 -1.544 -0.380
O 1.861 -0.668 -0.438
H -2.585 -0.712 -2.106
C -3.363 -3.495 0.027